Isomers, calculated (gas phase, 298.15 K):

C12H15NO2 (±0.7 kcal/mol)

isomer                           relative enthalpy (kcal/mol)
C/N=C(/CCC(C)=O)Oc1ccccc1        19.8
C/N=C(\C[C@@H]1CO1)c1ccc(OC)cc1  59.7
COc1ccc([C@@H](C#N)CCCO)cc1      26.1
C/N=C(/Cc1ccc(C)cc1)C(=O)OC      17.4
Nc1ccc([C@@H](CC2CC2)C(=O)O)cc1  9.6
C/N=C(\CC(C)=O)c1ccc(OC)cc1      29.6
CC(=O)N[C@@H](C=O)CCc1ccccc1     0.0
C/N=C(/CCC(=O)O)Cc1ccccc1        2.7
C/N=C(\CC(=O)OC)c1ccc(C)cc1      13.3
O=C(O)[C@@H](Cc1ccncc1)C1CCC1    12.9
C/N=C(/COC(C)=O)c1ccc(C)cc1      11.6
C/N=C(\Cc1ccc(OC)cc1)[C@@H]1CO1  59.9

C10H13F2N3O (±0.3 kcal/mol)

isomer                       relative enthalpy (kcal/mol)
CC(C)(CC(F)F)c1nccnc1/C=N/O  0.0
CC(C)(CC(F)F)c1nccnc1/C=N\O  1.9

C4H9ClSi (±0.3 kcal/mol)

isomer                    relative enthalpy (kcal/mol)
C=CC[C@@H]([SiH3])Cl      8.0
[SiH3][C@@H]1CC[C@@H]1Cl  9.1
[SiH3]C/C=C/CCl           4.7
[SiH3][C@@H]1C[C@H]1CCl   10.7
C=C(C)[SiH2]CCl           0.0
ClC[SiH2]C1CC1            6.9

C6H9NO3Si (±0.2 kcal/mol)

isomer                                 relative enthalpy (kcal/mol)
CC(=O)[C@@H]1C(=O)NC(=O)[C@H]1[SiH3]   0.0
CC(=O)[C@@H]1C(=O)NC(=O)[C@@H]1[SiH3]  0.9

C9H16OS (±0.2 kcal/mol)

isomer                      relative enthalpy (kcal/mol)
CS[C@@H](C=O)/C=C/C(C)(C)C  0.0
CS[C@@H](C=O)/C=C\C(C)(C)C  3.8

C4H6F2N2O (±0.4 kcal/mol)

isomer                     relative enthalpy (kcal/mol)
NCC(=O)/N=C/C(F)F          26.3
NC(=O)N1C[C@@H]1C(F)F      18.3
N=C(CC(F)F)C(N)=O          0.0
N#C[C@@](O)(CN)C(F)F       20.3
N#CC[C@@](N)(O)C(F)F       11.0
NC(=O)[C@@H]1N[C@H]1C(F)F  18.2
NC(=O)/C=N/CC(F)F          8.8
N#C[C@@](N)(O)CC(F)F       15.9